**Electron affinities of radicals (calculated, isolated molecules, 298.15 K, ±0.02 eV)**

radical,anion,electron affinity (eV)
C=COC(C=CC([O])=O)B(O)O,C=COC(C=CC(=O)[O-])B(O)O,4.235
C=COC(C=CC(=O)O)B([O])O,C=COC(C=CC(=O)O)B([O-])O,3.622